## Computed conformers (gas phase, atoms numbered as in the SMILES, hydrogens last, machine-learned potential, ±0.1 kcal/mol)

### CC[C@H](CC=O)CCC#N

{"conformer": "1", "shape": "C1-C2-C3-C4 -175°; C2-C3-C4-C5 151°; C3-C4-C5-O6 -10°; C2-C3-C7-C8 -180°; C3-C7-C8-C9 -77°", "relative_energy_kcal_per_mol": 0.00}
{"conformer": "2", "shape": "C1-C2-C3-C4 63°; C2-C3-C4-C5 160°; C3-C4-C5-O6 -2°; C2-C3-C7-C8 -63°; C3-C7-C8-C9 80°", "relative_energy_kcal_per_mol": 0.65}
{"conformer": "3", "shape": "C1-C2-C3-C4 -62°; C2-C3-C4-C5 172°; C3-C4-C5-O6 122°; C2-C3-C7-C8 -61°; C3-C7-C8-C9 -55°", "relative_energy_kcal_per_mol": 0.66}
{"conformer": "4", "shape": "C1-C2-C3-C4 -176°; C2-C3-C4-C5 168°; C3-C4-C5-O6 -3°; C2-C3-C7-C8 -104°; C3-C7-C8-C9 177°", "relative_energy_kcal_per_mol": 0.83}
{"conformer": "5", "shape": "C1-C2-C3-C4 -165°; C2-C3-C4-C5 74°; C3-C4-C5-O6 6°; C2-C3-C7-C8 -165°; C3-C7-C8-C9 -180°", "relative_energy_kcal_per_mol": 0.85}

### N#C[C@H]1CN[C@H](N[C@]23CCC[C@H]2CCO3)[C@H]1NC(=O)[C@@H]1CCCN1

{"conformer": "1", "shape": "N5-C6-N7-C8 106°; C6-N7-C8-C9 -67°; C6-C16-N17-C18 -169°; C16-N17-C18-O19 2°; N17-C18-C20-C21 125°", "relative_energy_kcal_per_mol": 0.00}
{"conformer": "2", "shape": "N5-C6-N7-C8 100°; C6-N7-C8-C9 64°; C6-C16-N17-C18 -90°; C16-N17-C18-O19 1°; N17-C18-C20-C21 113°; hydrogen bond N7-H···O19 2.24 Å; hydrogen bond N17-H···N24 2.08 Å", "relative_energy_kcal_per_mol": 2.06}
{"conformer": "3", "shape": "N5-C6-N7-C8 -162°; C6-N7-C8-C9 -53°; C6-C16-N17-C18 -138°; C16-N17-C18-O19 4°; N17-C18-C20-C21 113°; hydrogen bond N17-H···N24 2.14 Å", "relative_energy_kcal_per_mol": 2.45}
{"conformer": "4", "shape": "N5-C6-N7-C8 85°; C6-N7-C8-C9 173°; C6-C16-N17-C18 -174°; C16-N17-C18-O19 14°; N17-C18-C20-C21 155°; hydrogen bond N5-H···O15 2.20 Å", "relative_energy_kcal_per_mol": 4.18}
{"conformer": "5", "shape": "N5-C6-N7-C8 59°; C6-N7-C8-C9 40°; C6-C16-N17-C18 -106°; C16-N17-C18-O19 -6°; N17-C18-C20-C21 108°; hydrogen bond N17-H···N24 2.10 Å", "relative_energy_kcal_per_mol": 5.49}

### N#C[C@H]1CN[C@@H](N[C@]23CCC[C@H]2CCO3)[C@H]1NC(=O)[C@H]1CCCN1

{"conformer": "1", "shape": "N5-C6-N7-C8 -90°; C6-N7-C8-C9 -79°; C6-C16-N17-C18 -180°; C16-N17-C18-O19 7°; N17-C18-C20-C21 64°; hydrogen bond N17-H···N7 2.14 Å", "relative_energy_kcal_per_mol": 0.00}
{"conformer": "2", "shape": "N5-C6-N7-C8 -137°; C6-N7-C8-C9 -51°; C6-C16-N17-C18 -105°; C16-N17-C18-O19 7°; N17-C18-C20-C21 -115°; hydrogen bond N17-H···N24 2.06 Å", "relative_energy_kcal_per_mol": 2.19}
{"conformer": "3", "shape": "N5-C6-N7-C8 -100°; C6-N7-C8-C9 -175°; C6-C16-N17-C18 67°; C16-N17-C18-O19 -8°; N17-C18-C20-C21 -116°; hydrogen bond N5-H···O19 2.09 Å; hydrogen bond N17-H···N24 2.06 Å", "relative_energy_kcal_per_mol": 2.64}
{"conformer": "4", "shape": "N5-C6-N7-C8 47°; C6-N7-C8-C9 -78°; C6-C16-N17-C18 -145°; C16-N17-C18-O19 16°; N17-C18-C20-C21 -92°; hydrogen bond N17-H···O15 2.26 Å; hydrogen bond N17-H···N24 2.17 Å", "relative_energy_kcal_per_mol": 3.35}
{"conformer": "5", "shape": "N5-C6-N7-C8 -74°; C6-N7-C8-C9 -161°; C6-C16-N17-C18 -102°; C16-N17-C18-O19 1°; N17-C18-C20-C21 -158°", "relative_energy_kcal_per_mol": 4.95}

### N#C[C@H]1CN[C@@H](N[C@]23CCC[C@H]2CCO3)[C@@H]1NC(=O)[C@@H]1CCCN1

{"conformer": "1", "shape": "N5-C6-N7-C8 -119°; C6-N7-C8-C9 174°; C6-C16-N17-C18 -54°; C16-N17-C18-O19 -12°; N17-C18-C20-C21 115°; hydrogen bond N17-H···N24 2.08 Å", "relative_energy_kcal_per_mol": 0.00}
{"conformer": "2", "shape": "N5-C6-N7-C8 -66°; C6-N7-C8-C9 -70°; C6-C16-N17-C18 171°; C16-N17-C18-O19 -4°; N17-C18-C20-C21 111°; hydrogen bond N5-H···O15 2.16 Å", "relative_energy_kcal_per_mol": 0.95}
{"conformer": "3", "shape": "N5-C6-N7-C8 -60°; C6-N7-C8-C9 -58°; C6-C16-N17-C18 175°; C16-N17-C18-O19 -8°; N17-C18-C20-C21 -77°; hydrogen bond N5-H···O15 2.18 Å; hydrogen bond N24-H···O19 2.22 Å", "relative_energy_kcal_per_mol": 2.63}
{"conformer": "4", "shape": "N5-C6-N7-C8 -179°; C6-N7-C8-C9 -86°; C6-C16-N17-C18 177°; C16-N17-C18-O19 11°; N17-C18-C20-C21 -71°; hydrogen bond N17-H···O15 2.12 Å; hydrogen bond N24-H···O19 2.23 Å", "relative_energy_kcal_per_mol": 3.16}
{"conformer": "5", "shape": "N5-C6-N7-C8 -179°; C6-N7-C8-C9 -85°; C6-C16-N17-C18 161°; C16-N17-C18-O19 13°; N17-C18-C20-C21 145°", "relative_energy_kcal_per_mol": 3.49}

### N#Cn1cncc1C[C@H]1C[C@H](Br)S[C@@H]1C(N)=O

{"conformer": "1", "shape": "C6-C7-C8-C9 -91°; C7-C8-C9-C10 -61°; S13-C14-C15-N16 -26°; C14-C15-N16-H27 -178°", "relative_energy_kcal_per_mol": 0.00}
{"conformer": "2", "shape": "C6-C7-C8-C9 -109°; C7-C8-C9-C10 66°; S13-C14-C15-N16 -28°; C14-C15-N16-H27 -171°", "relative_energy_kcal_per_mol": 0.71}
{"conformer": "3", "shape": "C6-C7-C8-C9 88°; C7-C8-C9-C10 66°; S13-C14-C15-N16 -23°; C14-C15-N16-H27 5°", "relative_energy_kcal_per_mol": 0.75}
{"conformer": "4", "shape": "C6-C7-C8-C9 -74°; C7-C8-C9-C10 178°; S13-C14-C15-N16 -53°; C14-C15-N16-H27 17°", "relative_energy_kcal_per_mol": 1.27}
{"conformer": "5", "shape": "C6-C7-C8-C9 102°; C7-C8-C9-C10 -178°; S13-C14-C15-N16 78°; C14-C15-N16-H27 -175°", "relative_energy_kcal_per_mol": 2.36}

### N#Cn1cncc1C[C@H]1C[C@@H](Br)S[C@H]1C(N)=O

{"conformer": "1", "shape": "C6-C7-C8-C9 -107°; C7-C8-C9-C10 64°; S13-C14-C15-N16 23°; C14-C15-N16-H27 -176°", "relative_energy_kcal_per_mol": 0.00}
{"conformer": "2", "shape": "C6-C7-C8-C9 -95°; C7-C8-C9-C10 -33°; S13-C14-C15-N16 26°; C14-C15-N16-H27 -178°", "relative_energy_kcal_per_mol": 0.31}
{"conformer": "3", "shape": "C6-C7-C8-C9 84°; C7-C8-C9-C10 65°; S13-C14-C15-N16 24°; C14-C15-N16-H27 -178°", "relative_energy_kcal_per_mol": 0.53}
{"conformer": "4", "shape": "C6-C7-C8-C9 104°; C7-C8-C9-C10 -171°; S13-C14-C15-N16 -83°; C14-C15-N16-H27 169°", "relative_energy_kcal_per_mol": 1.14}
{"conformer": "5", "shape": "C6-C7-C8-C9 56°; C7-C8-C9-C10 -56°; S13-C14-C15-N16 26°; C14-C15-N16-H27 -16°", "relative_energy_kcal_per_mol": 2.20}